Bonds broken and formed, computed (isolated molecules, 298.15 K, bond dissociation enthalpies in kJ/mol, ±3 kJ/mol):

COC(=O)CC(C)(C)c1cccc2n[nH]cc12 + chloromethane, CCl → methane, C + COC(=O)C(Cl)C(C)(C)c1cccc2n[nH]cc12
Broken: H-C in COC(=O)CC(C)(C)c1cccc2n[nH]cc12 396.1, C-Cl in chloromethane, CCl 349.7
Formed: H-C in methane, C 438.0, C-Cl in COC(=O)C(Cl)C(C)(C)c1cccc2n[nH]cc12 316.9
ΔH = 745.8 - 754.9 = -9.1 kJ/mol

COC(=O)CC(N)Oc1nnnn1C + hydrogen sulfide, S → methanethiol, CS + Cn1nnnc1OC(N)CC(=O)O
Broken: C-O in COC(=O)CC(N)Oc1nnnn1C 373.5, S-H in hydrogen sulfide, S 380.5
Formed: C-S in methanethiol, CS 311.1, O-H in Cn1nnnc1OC(N)CC(=O)O 456.0
ΔH = 754.0 - 767.1 = -13.1 kJ/mol